Vibrations (computed, isolated molecules, harmonic)

CC(C)[C@@H]1CCN[C@@H]2CCS[C@H](B(O)O)[C@@H]2C1, C12H24BNO2S:

Harmonic vibrations (cm^-1): 40, 50, 67, 75, 92, 130, 137, 172, 207, 227, 245, 251, 267, 274, 284, 312, 339, 350, 369, 390, 436, 455, 469, 477, 512, 525, 564, 580, 656, 667, 679, 692, 747, 751, 811, 823, 848, 861, 888, 924, 927, 935, 950, 971, 975, 986, 1019, 1033, 1039, 1054, 1067, 1075, 1089, 1110, 1142, 1149, 1159, 1174, 1182, 1199, 1215, 1221, 1232, 1249, 1287, 1297, 1300, 1312, 1324, 1337, 1354, 1362, 1372, 1378, 1382, 1389, 1399, 1404, 1410, 1414, 1417, 1427, 1434, 1473, 1476, 1482, 1493, 1494, 1495, 1506, 1512, 1514, 1516, 2926, 2964, 2983, 3007, 3020, 3026, 3026, 3030, 3033, 3034, 3048, 3066, 3069, 3074, 3081, 3098, 3104, 3104, 3106, 3112, 3122, 3537, 3779, 3851
Zero-point energy: 228.7 kcal/mol
Entropy at 298.15 K (vibrations below 60 cm^-1 counted as 60): 556.5 J/(mol K)
Rotational constants (GHz): 0.475, 0.384, 0.275

CC(C)[C@@H]1CCN[C@@H]2OCC[C@@H]2C1, C11H21NO:

Harmonic vibrations (cm^-1): 62, 68, 97, 157, 167, 194, 225, 238, 245, 285, 320, 353, 363, 399, 432, 467, 497, 554, 578, 627, 717, 799, 825, 844, 873, 892, 907, 927, 931, 957, 961, 974, 1001, 1012, 1029, 1047, 1083, 1105, 1106, 1135, 1147, 1163, 1181, 1199, 1207, 1220, 1232, 1245, 1279, 1282, 1292, 1323, 1325, 1340, 1359, 1364, 1374, 1379, 1388, 1399, 1404, 1407, 1415, 1424, 1430, 1474, 1479, 1489, 1494, 1495, 1501, 1508, 1514, 1516, 1536, 2935, 2954, 2983, 3010, 3019, 3020, 3026, 3029, 3034, 3038, 3059, 3070, 3080, 3083, 3100, 3102, 3105, 3107, 3116, 3119, 3535
Zero-point energy: 196.9 kcal/mol
Entropy at 298.15 K (vibrations below 60 cm^-1 counted as 60): 463.3 J/(mol K)
Rotational constants (GHz): 1.413, 0.506, 0.424

CC(C)[C@@H]1CCN[C@H]2OCC[C@H]2C1, C11H21NO:

Harmonic vibrations (cm^-1): 58, 67, 115, 143, 183, 223, 238, 244, 254, 279, 285, 323, 382, 404, 457, 461, 482, 519, 601, 635, 646, 702, 784, 832, 850, 870, 896, 922, 929, 940, 955, 971, 979, 1013, 1032, 1056, 1076, 1089, 1097, 1119, 1150, 1163, 1192, 1198, 1213, 1224, 1239, 1250, 1278, 1300, 1304, 1316, 1318, 1325, 1357, 1368, 1370, 1384, 1389, 1395, 1408, 1411, 1422, 1427, 1442, 1477, 1488, 1492, 1493, 1506, 1508, 1514, 1516, 1517, 1531, 2995, 3002, 3003, 3010, 3014, 3020, 3027, 3029, 3034, 3037, 3051, 3064, 3066, 3086, 3102, 3105, 3106, 3107, 3113, 3119, 3577
Zero-point energy: 196.8 kcal/mol
Entropy at 298.15 K (vibrations below 60 cm^-1 counted as 60): 462.3 J/(mol K)
Rotational constants (GHz): 1.434, 0.528, 0.449

CC(C)[C@@H]1CCNC[C@H]1C#N, C9H16N2:

Harmonic vibrations (cm^-1): 41, 88, 122, 147, 212, 236, 247, 258, 286, 314, 358, 397, 422, 465, 495, 547, 563, 604, 764, 800, 834, 893, 922, 936, 946, 976, 999, 1013, 1041, 1063, 1073, 1112, 1142, 1176, 1182, 1204, 1223, 1268, 1294, 1310, 1321, 1352, 1362, 1370, 1376, 1392, 1402, 1410, 1412, 1427, 1484, 1490, 1493, 1500, 1502, 1506, 1516, 1518, 2285, 2996, 3024, 3030, 3031, 3032, 3035, 3038, 3048, 3085, 3096, 3106, 3107, 3110, 3112, 3114, 3516
Zero-point energy: 152.3 kcal/mol
Entropy at 298.15 K (vibrations below 60 cm^-1 counted as 60): 433.6 J/(mol K)
Rotational constants (GHz): 1.259, 1.003, 0.653

CC(C)[C@@H]1CCNC[C@@H]1N(N)/C=N\O, C9H20N4O:

Harmonic vibrations (cm^-1): 30, 48, 100, 112, 142, 160, 202, 226, 234, 241, 264, 284, 313, 323, 334, 368, 379, 419, 424, 445, 468, 526, 548, 582, 606, 775, 803, 827, 843, 869, 887, 909, 920, 922, 929, 971, 974, 990, 1003, 1040, 1063, 1071, 1120, 1135, 1171, 1192, 1195, 1210, 1246, 1256, 1288, 1306, 1327, 1343, 1347, 1352, 1355, 1367, 1379, 1388, 1390, 1404, 1411, 1418, 1426, 1436, 1486, 1493, 1496, 1502, 1503, 1509, 1514, 1529, 1693, 1721, 3013, 3018, 3024, 3028, 3029, 3033, 3036, 3043, 3092, 3093, 3094, 3097, 3104, 3122, 3140, 3214, 3470, 3502, 3579, 3853
Zero-point energy: 191.7 kcal/mol
Entropy at 298.15 K (vibrations below 60 cm^-1 counted as 60): 501.0 J/(mol K)
Rotational constants (GHz): 1.043, 0.478, 0.392